**Bond strengths of COC(=O)CCl (computed, gas phase, 298.15 K, from a machine-learned potential, ±0.4 kcal/mol)**

bond	radicals formed	bond dissociation enthalpy (kcal/mol)
C-Cl	[CH2]C(=O)OC + [Cl]	76.2
C-C	CO[C]=O + [CH2]Cl	87.7
C-O	[CH3] + [O]C(=O)CCl	88.4
C-H	COC(=O)[CH]Cl + [H]	91.5
C-O	C[O] + O=[C]CCl	98.6
C-H	[CH2]OC(=O)CCl + [H]	99.9